Electron affinities of radicals, computed (isolated molecules, 298.15 K, from a machine-learned potential, ±0.5 kcal/mol)

radical	anion	electron affinity (kcal/mol)
[CH2]C(=O)c1ccncc1N(C)C	[CH2-]C(=O)c1ccncc1N(C)C	51.0
[CH2]C(=O)c1ccncc1Cl	[CH2-]C(=O)c1ccncc1Cl	56.1
[CH2]C(=O)c1ccncc1F	[CH2-]C(=O)c1ccncc1F	56.5
[CH2]C(=O)c1ccncc1Cc1ccccc1	[CH2-]C(=O)c1ccncc1Cc1ccccc1	58.2
[CH2]C(=O)c1ccncc1C(F)(F)F	[CH2-]C(=O)c1ccncc1C(F)(F)F	58.7
[CH2]C(=O)c1ccncc1[N+](=O)[O-]	[CH2-]C(=O)c1ccncc1[N+](=O)[O-]	61.7
[CH2]C(=O)c1ccncc1C(N)=O	[CH2-]C(=O)c1ccncc1C(N)=O	70.5
CC(=O)c1ccncc1[O]	CC(=O)c1ccncc1[O-]	72.3
CC(=O)c1ccncc1C([NH])=O	CC(=O)c1ccncc1C([NH-])=O	83.2